Relaxed molecules: computed positions (nm); atoms in the order of the SMILES, hydrogens last

C=C[C@@H](OC(C)=N)S(C)(=O)=O

Double bonds: C1=C2, C5=N7, S8=O10, S8=O11

Angles: C1–C2–C3 124°, C2–C3–O4 112°, C2–C3–S8 112°, O4–C3–S8 107°, C3–O4–C5 117°, O4–C5–C6 110°, O4–C5–N7 121°, C6–C5–N7 130°, C3–S8–C9 104°, C3–S8–O10 107°, C3–S8–O11 108°, C9–S8–O10 109°, C9–S8–O11 108°, O10–S8–O11 121°

C3 [C@@H]: H15, O4, S8 clockwise seen from C2

atom x y z
C1 -0.0464 -0.1979 -0.1644
C2 0.0409 -0.1867 -0.0647
C3 0.0720 -0.0583 0.0045
O4 -0.0069 0.0484 -0.0430
C5 0.0586 0.1622 -0.0806
C6 -0.0407 0.2709 -0.1059
N7 0.1844 0.1645 -0.0903
S8 0.0429 -0.0702 0.1827
C9 -0.1294 -0.1065 0.1946
O10 0.1176 -0.1835 0.2290
O11 0.0650 0.0597 0.2389
H12 -0.1010 -0.1122 -0.2010
H13 -0.0638 -0.2934 -0.2117
H14 0.0959 -0.2724 -0.0278
H15 0.1783 -0.0336 -0.0018
H16 0.0086 0.3596 -0.1444
H17 -0.0917 0.2952 -0.0129
H18 -0.1154 0.2370 -0.1773
H19 0.2163 0.2560 -0.1195
H20 -0.1850 -0.0273 0.1451
H21 -0.1514 -0.1081 0.3010
H22 -0.1490 -0.2033 0.1496

CC#C[C@@H]1C=C(Br)C1

Double bond: C5=C6
Triple bond: C2#C3

Angles: C1–C2–C3 180°, C2–C3–C4 179°, C3–C4–C5 117°, C3–C4–C8 116°, C5–C4–C8 86°, C4–C5–C6 92°, C5–C6–Br7 133°, C5–C6–C8 97°, Br7–C6–C8 130°, C4–C8–C6 84°

atom x y z
C1 0.0145 -0.1198 -0.2985
C2 0.0093 -0.0900 -0.1557
C3 0.0045 -0.0658 -0.0376
C4 -0.0030 -0.0347 0.1044
C5 -0.1217 0.0499 0.1494
C6 -0.0423 0.1479 0.1931
Br7 -0.0762 0.3116 0.2763
C8 0.0879 0.0834 0.1547
H9 -0.0278 -0.0380 -0.3565
H10 -0.0419 -0.2101 -0.3209
H11 0.1173 -0.1350 -0.3311
H12 0.0105 -0.1249 0.1643
H13 -0.2282 0.0338 0.1457
H14 0.1429 0.1332 0.0752
H15 0.1545 0.0583 0.2371

C=C(C)C(=O)CCC(=O)C=O

Double bonds: C1=C2, C4=O5, C8=O9, C10=O11

Angles: C1–C2–C3 123°, C1–C2–C4 121°, C3–C2–C4 116°, C2–C4–O5 120°, C2–C4–C6 120°, O5–C4–C6 120°, C4–C6–C7 110°, C6–C7–C8 110°, C7–C8–O9 124°, C7–C8–C10 118°, O9–C8–C10 118°, C8–C10–O11 123°

atom x y z
C1 -0.2159 0.1711 0.0588
C2 -0.1594 0.1037 -0.0421
C3 -0.2207 0.0929 -0.1782
C4 -0.0303 0.0323 -0.0234
O5 0.0165 -0.0332 -0.1149
C6 0.0426 0.0395 0.1094
C7 0.1778 -0.0289 0.0984
C8 0.1601 -0.1741 0.0629
O9 0.0774 -0.2462 0.1144
C10 0.2542 -0.2356 -0.0397
O11 0.3529 -0.1795 -0.0799
H12 -0.3104 0.2219 0.0454
H13 -0.1704 0.1769 0.1565
H14 -0.2403 -0.0113 -0.2030
H15 -0.1523 0.1306 -0.2541
H16 -0.3137 0.1490 -0.1829
H17 -0.0188 -0.0097 0.1851
H18 0.0541 0.1436 0.1396
H19 0.2410 0.0186 0.0238
H20 0.2298 -0.0245 0.1943
H21 0.2255 -0.3373 -0.0707

CC#C[C@@H](C[SiH3])N=O

Double bond: N7=O8
Triple bond: C2#C3

Angles: C1–C2–C3 179°, C2–C3–C4 179°, C3–C4–C5 113°, C3–C4–N7 108°, C5–C4–N7 106°, C4–C5–Si6 114°, C4–N7–O8 113°

C4 [C@@H]: H12, C5, N7 clockwise seen from C3

atom x y z
C1 -0.2939 0.1190 0.0516
C2 -0.1795 0.0388 0.0100
C3 -0.0841 -0.0264 -0.0247
C4 0.0318 -0.1048 -0.0651
C5 0.1549 -0.0787 0.0218
Si6 0.2130 0.0999 0.0181
N7 -0.0024 -0.2512 -0.0463
O8 0.0192 -0.3168 -0.1447
H9 -0.2606 0.2148 0.0913
H10 -0.3604 0.1380 -0.0324
H11 -0.3504 0.0678 0.1292
H12 0.0544 -0.0903 -0.1709
H13 0.2363 -0.1430 -0.0127
H14 0.1323 -0.1072 0.1248
H15 0.3426 0.1092 0.0880
H16 0.2305 0.1426 -0.1222
H17 0.1157 0.1886 0.0841

C(#Cc1ccncc1)CC1CC1

Triple bond: C1#C2
Aromatic bonds: C3:C4, C3:C8, C4:C5, C5:N6, N6:C7, C7:C8

Angles: C2–C1–C9 179°, C1–C2–C3 179°, C2–C3–C4 121°, C2–C3–C8 121°, C4–C3–C8 118°, C3–C4–C5 119°, C4–C5–N6 124°, C5–N6–C7 117°, N6–C7–C8 124°, C3–C8–C7 119°, C1–C9–C10 114°, C9–C10–C11 121°, C9–C10–C12 121°, C11–C10–C12 60°, C10–C11–C12 60°, C10–C12–C11 60°

atom x y z
C1 -0.0909 -0.0306 0.0870
C2 0.0044 -0.0742 0.0269
C3 0.1170 -0.1269 -0.0436
C4 0.1587 -0.2587 -0.0248
C5 0.2687 -0.3049 -0.0958
N6 0.3384 -0.2306 -0.1822
C7 0.2978 -0.1046 -0.1994
C8 0.1893 -0.0483 -0.1337
C9 -0.2058 0.0242 0.1587
C10 -0.2357 0.1688 0.1241
C11 -0.2167 0.2201 -0.0155
C12 -0.1250 0.2656 0.0949
H13 0.1062 -0.3236 0.0437
H14 0.3027 -0.4068 -0.0827
H15 0.3550 -0.0454 -0.2697
H16 0.1610 0.0544 -0.1518
H17 -0.1872 0.0156 0.2659
H18 -0.2932 -0.0373 0.1365
H19 -0.3205 0.2085 0.1781
H20 -0.2891 0.2902 -0.0540
H21 -0.1756 0.1514 -0.0881
H22 -0.1352 0.3666 0.1314
H23 -0.0243 0.2267 0.0941

C=C[C@H](C[C@H](C=C)C(=C)C)c1ccco1

Double bonds: C1=C2, C6=C7, C8=C9
Aromatic bonds: C11:C12, C11:O15, C12:C13, C13:C14, C14:O15

Angles: C1–C2–C3 124°, C2–C3–C4 111°, C2–C3–C11 110°, C4–C3–C11 110°, C3–C4–C5 114°, C4–C5–C6 110°, C4–C5–C8 115°, C6–C5–C8 109°, C5–C6–C7 125°, C5–C8–C9 123°, C5–C8–C10 115°, C9–C8–C10 122°, C3–C11–C12 134°, C3–C11–O15 116°, C12–C11–O15 110°, C11–C12–C13 106°, C12–C13–C14 106°, C13–C14–O15 111°, C11–O15–C14 107°

C3 [C@H]: H19, C4, C11 anticlockwise seen from C2
C5 [C@H]: H22, C6, C8 anticlockwise seen from C4

atom x y z
C1 -0.1823 0.2188 0.0490
C2 -0.1269 0.1507 -0.0510
C3 -0.0980 0.0036 -0.0472
C4 0.0531 -0.0229 -0.0602
C5 0.1351 0.0316 0.0566
C6 0.2819 0.0144 0.0284
C7 0.3698 0.1142 0.0213
C8 0.1038 -0.0317 0.1910
C9 0.0531 -0.1545 0.2046
C10 0.1395 0.0526 0.3097
C11 -0.1727 -0.0666 -0.1557
C12 -0.2619 -0.0262 -0.2497
C13 -0.2984 -0.1433 -0.3241
C14 -0.2287 -0.2455 -0.2694
O15 -0.1512 -0.2009 -0.1666
H16 -0.1995 0.3252 0.0421
H17 -0.2121 0.1693 0.1406
H18 -0.0977 0.2028 -0.1418
H19 -0.1317 -0.0357 0.0489
H20 0.0888 0.0238 -0.1524
H21 0.0700 -0.1301 -0.0714
H22 0.1153 0.1388 0.0657
H23 0.3151 -0.0879 0.0142
H24 0.4743 0.0959 0.0008
H25 0.3391 0.2170 0.0358
H26 0.0369 -0.1967 0.3029
H27 0.0264 -0.2158 0.1197
H28 0.1226 -0.0007 0.4031
H29 0.0798 0.1440 0.3105
H30 0.2443 0.0827 0.3051
H31 -0.2983 0.0740 -0.2633
H32 -0.3669 -0.1500 -0.4067
H33 -0.2228 -0.3506 -0.2904

CN(C)CO[SiH2]C(=O)O

Double bond: C7=O8

Angles: C1–N2–C3 111°, C1–N2–C4 111°, C3–N2–C4 110°, N2–C4–O5 110°, C4–O5–Si6 122°, O5–Si6–C7 114°, Si6–C7–O8 115°, Si6–C7–O9 123°, O8–C7–O9 122°

atom x y z
C1 -0.1338 0.0883 -0.1154
N2 -0.0464 0.0752 0.0011
C3 -0.0501 0.1962 0.0824
C4 -0.0843 -0.0406 0.0806
O5 -0.0562 -0.1589 0.0109
Si6 0.0945 -0.2258 0.0087
C7 0.2295 -0.1115 -0.0623
O8 0.3364 -0.1645 -0.0834
O9 0.2098 0.0186 -0.0854
H10 -0.1321 -0.0040 -0.1725
H11 -0.0979 0.1696 -0.1781
H12 -0.2371 0.1097 -0.0853
H13 -0.1504 0.2156 0.1225
H14 0.0200 0.1872 0.1651
H15 -0.0207 0.2810 0.0211
H16 -0.1918 -0.0401 0.1023
H17 -0.0293 -0.0356 0.1751
H18 0.0854 -0.3446 -0.0762
H19 0.1368 -0.2583 0.1462
H20 0.1175 0.0428 -0.0578

FC(F)(F)[C@@H]1N[C@H]1CCl

Angles: F1–C2–F3 108°, F1–C2–F4 107°, F1–C2–C5 110°, F3–C2–F4 108°, F3–C2–C5 113°, F4–C2–C5 111°, C2–C5–N6 116°, C2–C5–C7 121°, N6–C5–C7 60°, C5–N6–C7 60°, C5–C7–N6 60°, C5–C7–C8 122°, N6–C7–C8 122°, C7–C8–Cl9 113°

atom x y z
F1 -0.1618 -0.2150 -0.0293
C2 -0.1681 -0.0855 -0.0640
F3 -0.1458 -0.0780 -0.1950
F4 -0.2934 -0.0448 -0.0418
C5 -0.0699 -0.0061 0.0161
N6 -0.0342 0.1247 -0.0389
C7 0.0660 0.0185 -0.0349
C8 0.1853 0.0250 0.0564
Cl9 0.1467 0.0946 0.2160
H10 -0.0842 -0.0155 0.1229
H11 -0.0194 0.1887 0.0385
H12 0.0908 -0.0203 -0.1330
H13 0.2625 0.0880 0.0132
H14 0.2255 -0.0744 0.0738